A distorted molecule: computed positions (Å), displacements from the relaxed shape (Å), forces (kJ/mol/Å, ±0.9) and work on the way back, half of force times distance (kJ/mol); atoms in the order of the SMILES, hydrogens last

CC#CC(=O)CCC(=O)B(O)O:

C1: at (-4.263, 1.840, 0.508); moved by (-0.021, 0.005, 0.086); force (-57.3, -160.0, -680.6); work (29.1)
C2: at (-2.866, 1.554, 0.253); moved by (-0.023, 0.092, -0.011); force (82.6, -103.2, 47.8); work (6.0)
C3: at (-1.706, 1.197, 0.185); moved by (-0.030, 0.025, 0.032); force (48.1, -41.5, -35.9); work (1.8)
C4: at (-0.262, 0.745, 0.022); moved by (0.029, -0.047, 0.028); force (-675.2, -130.8, -502.3); work (13.7)
O5: at (0.530, 1.173, 0.703); moved by (-0.037, -0.025, -0.054); force (576.2, 258.5, 495.6); work (27.3)
C6: at (0.001, -0.134, -1.194); moved by (-0.013, -0.022, -0.021); force (94.6, 166.1, 73.4); work (3.2)
C7: at (1.456, -0.534, -1.220); moved by (-0.027, -0.025, 0.035); force (114.7, 39.8, 24.9); work (1.6)
C8: at (1.837, -1.614, -0.223); moved by (-0.006, -0.047, 0.000); force (-84.1, -132.6, 134.7); work (-3.4)
O9: at (1.372, -2.764, -0.392); moved by (-0.045, -0.060, -0.016); force (83.1, 161.4, 13.8); work (6.8)
B10: at (2.794, -1.359, 1.167); moved by (0.001, -0.085, 0.113); force (-271.2, 501.0, -347.1); work (41.0)
O11: at (3.433, -2.394, 1.517); moved by (-0.009, -0.060, -0.071); force (364.0, 135.2, 395.0); work (19.7)
O12: at (2.930, -0.015, 1.568); moved by (-0.027, 0.035, -0.019); force (50.3, -221.8, 42.4); work (5.0)
H13: at (-4.976, 1.014, -0.037); moved by (-0.082, -0.057, -0.041); force (173.6, 175.3, 147.6); work (15.1)
H14: at (-4.471, 1.921, 1.463); moved by (0.012, -0.043, -0.012); force (-108.8, 47.9, 444.7); work (4.4)
H15: at (-4.452, 2.748, -0.077); moved by (-0.014, -0.025, 0.016); force (-42.1, 5.2, 54.8); work (-0.7)
H16: at (-0.243, 0.456, -2.085); moved by (0.059, 0.037, -0.011); force (-19.9, -17.1, 20.5); work (1.0)
H17: at (-0.666, -0.927, -1.077); moved by (-0.042, 0.069, 0.027); force (-93.9, -156.3, -32.9); work (3.9)
H18: at (1.673, -0.995, -2.152); moved by (0.004, -0.039, 0.080); force (8.3, -33.4, -100.5); work (3.4)
H19: at (2.152, 0.347, -1.148); moved by (0.037, -0.024, 0.000); force (-80.9, -66.3, 12.6); work (0.7)
H20: at (3.140, -3.166, 1.191); moved by (-0.030, -0.023, 0.047); force (-154.3, -392.7, -192.4); work (-2.3)
H21: at (2.263, 0.591, 1.226); moved by (-0.059, 0.004, -0.012); force (-7.5, -34.7, -16.2); work (-0.2)

Sum of the work: 177.1 kJ/mol. Energy above the relaxed shape: 174.8 kJ/mol